**Enthalpies of isomers (computed, isolated molecules, 298.15 K)**

**C11H13NO3S (±0.3 kcal/mol)**

isomer: relative enthalpy (kcal/mol)
CS(=O)(=O)/C=C/[C@@H](C=O)c1ccc(N)cc1: 0.0
CS(=O)(=O)/C=C\[C@@H](C=O)c1ccc(N)cc1: 0.1

**C7H11NO3 (±0.2 kcal/mol)**

CC#C[C@@H](O)[C@H](O)CC(N)=O: 0.5
CC#C[C@@H](O)[C@@H](O)CC(N)=O: 0.0

**C2H5BClNO2 (±0.3 kcal/mol)**

N=C(Cl)CB(O)O: 0.0
O=[N+]([O-])CBCCl: 145.8
OB(O)[C@@H]1N[C@H]1Cl: 27.0

**C8H14N2O2 (±0.5 kcal/mol)**

C=CN1CCO[C@@H](NC(C)=O)C1: 49.4
CC(C)(C/C=N/O)[C@@H]1CN1C=O: 94.5
C=C(C)CC(=N)OCNC(C)=O: 37.3
NC(=O)[C@@H]1CCC[C@@H](C(N)=O)C1: 0.0
CCN1CC[C@@H](C(N)=O)CC1=O: 10.0
CC(=O)NN1CCC(C=O)CC1: 52.8
C/N=C(/CCC(C)=O)NC(C)=O: 30.9
N#C[C@@]1(CO)CCC[C@H](CN)O1: 47.5
CN(C)[C@@](N)(O)Cc1ccco1: 55.0
CC#CCNC(=O)[C@@H](N)COC: 76.8
CC(=O)NC1CCN(C=O)CC1: 15.9
C=CCCNC(=O)[C@@H](N)[C@H]1CO1: 68.2